Tautomers (computed, gas phase, 298.15 K, ±0.013 to 0.03 eV):

tautomer A	tautomer B	ΔH (A to B) (eV)	ΔG (A to B) (eV)	B at equilibrium (%)
OC=CCCCCl	O=CCCCCCl	-0.395	-0.400	>99
OC=CCCS	O=CCCCS	-0.381	-0.379	>99
OC=CCC[SiH3]	O=CCCC[SiH3]	-0.390	-0.384	>99
OC=CCCc1ccc(Cl)cc1	O=CCCCc1ccc(Cl)cc1	-0.338	-0.352	>99
C#CC(CCNC(C)=O)CN=C(C)O	C#CC(CCNC(C)=O)CNC(C)=O	-0.604	-0.631	>99
C#CC(CCNC(C)=O)CNC(=C)O	C#CC(CCNC(C)=O)CNC(C)=O	-1.223	-1.203	>99
C#CC(CCN=C(C)O)CNC(C)=O	C#CC(CCNC(C)=O)CNC(C)=O	-0.798	-0.780	>99
C#CC(CCN=C(C)O)CN=C(C)O	C#CC(CCNC(C)=O)CNC(C)=O	-1.183	-1.240	>99
C#CC(CF)CC=[N+]([O-])O	C#CC(CF)CC[N+](=O)[O-]	-0.486	-0.476	>99
C#CC(CS)CCOC(=C)O	C#CC(CS)CCOC(C)=O	-1.094	-1.113	>99
C#CCC(CCC#N)C(=C)O	C#CCC(CCC#N)C(C)=O	-0.487	-0.523	>99
C#CCC(CCC#N)=C(C)O	C#CCC(CCC#N)C(C)=O	-0.493	-0.489	>99
C#CCC(CCC#N)=[N+]([O-])O	C#CCC(CCC#N)[N+](=O)[O-]	-0.456	-0.457	>99
C#CCC(CCF)=C(C)O	C#CCC(CCF)C(C)=O	-0.423	-0.442	>99
C#CCC(CCF)C(=C)O	C#CCC(CCF)C(C)=O	-0.488	-0.518	>99
C#CCC(CCOC(=C)O)OC	C#CCC(CCOC(C)=O)OC	-1.159	-1.190	>99
C#CCCC(CC(=C)O)C(C)C	C#CCCC(CC(C)=O)C(C)C	-0.539	-0.572	>99
C#CCCC(C=C(C)O)C(C)C	C#CCCC(CC(C)=O)C(C)C	-0.365	-0.368	>99